Tautomeric equilibria, computed (gas phase, 298.15 K, ±2 kJ/mol)

tautomer A: tautomer B | ΔH (A to B) (kJ/mol) | ΔG (A to B) (kJ/mol)
Cc1cccc(NC=[N+]([O-])O)c1: Cc1cccc(NC[N+](=O)[O-])c1 | -42 | -40